**Electron affinities of radicals, computed (isolated molecules, 298.15 K, from a machine-learned potential, ±2 kJ/mol)**

| radical | anion | electron affinity (kJ/mol) |
| --- | --- | --- |
| CN(C)COC(=O)c1cccc([S])c1 | CN(C)COC(=O)c1cccc([S-])c1 | 252 |
| [C]#CCOOC | [C-]#CCOOC | 314 |